Relaxed molecules: calculated positions (Å); atoms in the order of the SMILES, hydrogens last

Cc1ccc([C@H](C[C@H]2CO2)N=O)cc1

atom x y z
C1 3.266 0.052 3.200
C2 2.304 0.078 2.047
C3 1.829 -1.107 1.483
C4 0.960 -1.087 0.399
C5 0.544 0.125 -0.151
C6 -0.408 0.166 -1.313
C7 -1.766 -0.458 -0.989
C8 -2.761 -0.242 -2.091
C9 -4.159 0.060 -1.797
O10 -3.258 1.095 -2.202
N11 0.189 -0.657 -2.415
O12 0.344 -0.046 -3.443
C13 1.022 1.310 0.402
C14 1.884 1.285 1.492
H15 3.140 -0.850 3.797
H16 3.123 0.915 3.849
H17 4.296 0.073 2.844
H18 2.143 -2.056 1.896
H19 0.611 -2.019 -0.025
H20 -0.536 1.186 -1.679
H21 -2.140 0.000 -0.073
H22 -1.638 -1.526 -0.803
H23 -2.534 -0.699 -3.049
H24 -4.476 0.114 -0.763
H25 -4.927 -0.185 -2.519
H26 0.710 2.258 -0.018
H27 2.235 2.217 1.916

N#CC/C=C/CF

atom x y z
N1 -1.995 2.331 0.792
C2 -1.634 1.652 -0.071
C3 -1.147 0.774 -1.133
C4 -0.069 -0.168 -0.674
C5 0.412 -0.225 0.563
C6 1.482 -1.167 0.996
F7 1.900 -1.968 -0.051
H8 -1.996 0.212 -1.527
H9 -0.781 1.397 -1.951
H10 0.321 -0.835 -1.431
H11 0.033 0.437 1.335
H12 2.351 -0.621 1.364
H13 1.122 -1.820 1.791

N#C/C=N\C(=O)COc1ccccc1

atom x y z
N1 -2.533 -0.582 -1.917
C2 -2.495 -0.532 -0.761
C3 -2.503 -0.421 0.684
N4 -1.764 -1.086 1.473
C5 -0.887 -2.080 0.984
O6 -1.278 -3.071 0.426
C7 0.563 -1.878 1.386
O8 0.915 -0.535 1.595
C9 0.963 0.275 0.493
C10 1.228 1.620 0.754
C11 1.286 2.523 -0.294
C12 1.077 2.100 -1.606
C13 0.813 0.763 -1.855
C14 0.758 -0.162 -0.811
H15 -3.211 0.288 1.095
H16 1.193 -2.368 0.643
H17 0.701 -2.378 2.344
H18 1.383 1.928 1.777
H19 1.492 3.564 -0.086
H20 1.115 2.808 -2.421
H21 0.635 0.421 -2.865
H22 0.547 -1.197 -1.039

N/N=C/CC(=O)O

atom x y z
N1 0.263 -0.730 2.772
N2 -0.437 -0.589 1.588
C3 0.064 0.197 0.719
C4 -0.683 0.464 -0.544
C5 0.172 0.252 -1.763
O6 1.349 0.007 -1.764
O7 -0.545 0.389 -2.896
H8 1.264 -0.611 2.661
H9 0.054 -1.634 3.165
H10 1.026 0.688 0.869
H11 -1.040 1.496 -0.581
H12 -1.560 -0.177 -0.601
H13 0.072 0.250 -3.625